Proton affinities (calculated, gas phase, 298.15 K, from a machine-learned potential, ±1.8 kJ/mol)

OCCC(O)O:

ion formed     atom  proton affinity (kJ/mol)
OC(O)CC[OH2+]  O     845.5
OCCC(O)[OH2+]  O     845.0

(2-hydroxyethyl)oxirane (OCCC1CO1):

ion formed    atom  proton affinity (kJ/mol)
OCCC1C[OH+]1  O     858.7